One bond to hydrogen stretched or pressed: computed positions (Å) and forces (eV/Å, ±0.009); atoms in the order of the SMILES, hydrogens last

| molecule | bond | relaxed length (Å) | length (Å) | force on H, away from its neighbour (eV/Å) | energy above the relaxed shape (eV) |
| --- | --- | --- | --- | --- | --- |
| COC(=O)/C=C\N(C)CC(N)=O | C9–H21 | 1.091 | 1.200 | -2.637 | 0.161 |
| OCC#CCc1ccco1 | O1–H11 | 0.960 | 1.151 | -5.214 | 0.625 |

COC(=O)/C=C\N(C)CC(N)=O

| atom | x (Å) | y (Å) | z (Å) | Fx (eV/Å) | Fy (eV/Å) | Fz (eV/Å) |
| --- | --- | --- | --- | --- | --- | --- |
| C1 | -0.913 | -3.790 | -0.132 | 0.003 | -0.027 | 0.001 |
| O2 | 0.091 | -2.979 | -0.745 | 0.004 | 0.007 | -0.009 |
| C3 | 0.106 | -1.699 | -0.337 | 0.000 | 0.013 | 0.015 |
| O4 | -0.699 | -1.269 | 0.474 | -0.007 | -0.004 | -0.005 |
| C5 | 1.225 | -0.958 | -0.890 | 0.001 | -0.043 | -0.001 |
| C6 | 1.336 | 0.392 | -0.817 | 0.017 | 0.013 | -0.004 |
| N7 | 0.340 | 1.303 | -0.679 | 0.140 | 0.046 | 0.046 |
| C8 | -1.034 | 1.042 | -1.054 | -0.012 | 0.048 | -0.002 |
| C9 | 0.618 | 2.531 | 0.022 | 2.252 | 0.531 | -0.293 |
| C10 | 0.351 | 2.493 | 1.528 | 0.115 | -0.027 | -0.035 |
| N11 | -0.014 | 1.299 | 2.039 | 0.000 | -0.017 | -0.048 |
| O12 | 0.485 | 3.508 | 2.185 | -0.018 | 0.048 | 0.038 |
| H13 | -0.784 | -3.804 | 0.947 | 0.004 | 0.002 | 0.006 |
| H14 | -1.904 | -3.411 | -0.365 | -0.013 | 0.009 | -0.003 |
| H15 | -0.777 | -4.782 | -0.546 | 0.003 | 0.004 | 0.002 |
| H16 | 2.076 | -1.532 | -1.220 | -0.006 | 0.006 | -0.001 |
| H17 | 2.321 | 0.841 | -0.910 | -0.021 | -0.001 | 0.000 |
| H18 | -1.653 | 0.702 | -0.225 | -0.006 | -0.005 | 0.005 |
| H19 | -1.447 | 1.964 | -1.462 | -0.011 | 0.000 | -0.006 |
| H20 | -1.045 | 0.273 | -1.823 | 0.009 | -0.010 | -0.010 |
| H21 | 1.774 | 2.823 | -0.115 | -2.541 | -0.636 | 0.302 |
| H22 | 0.017 | 3.343 | -0.387 | 0.082 | 0.024 | -0.013 |
| H23 | -0.163 | 0.472 | 1.477 | 0.004 | 0.015 | 0.017 |
| H24 | -0.203 | 1.263 | 3.024 | -0.001 | 0.005 | 0.000 |

OCC#CCc1ccco1

| atom | x (Å) | y (Å) | z (Å) | Fx (eV/Å) | Fy (eV/Å) | Fz (eV/Å) |
| --- | --- | --- | --- | --- | --- | --- |
| O1 | 2.957 | -3.072 | 0.339 | 0.638 | 3.389 | 3.672 |
| C2 | 2.208 | -2.512 | -0.726 | -0.029 | 0.244 | 0.124 |
| C3 | 0.980 | -1.851 | -0.276 | 0.013 | -0.009 | -0.052 |
| C4 | -0.011 | -1.291 | 0.122 | -0.004 | 0.002 | 0.008 |
| C5 | -1.213 | -0.609 | 0.595 | 0.010 | 0.011 | -0.026 |
| C6 | -1.186 | 0.849 | 0.286 | -0.001 | -0.008 | 0.015 |
| C7 | -0.291 | 1.665 | -0.321 | -0.011 | 0.001 | 0.005 |
| C8 | -0.870 | 2.977 | -0.300 | 0.015 | 0.006 | -0.013 |
| C9 | -2.067 | 2.850 | 0.317 | -0.020 | -0.019 | 0.016 |
| O10 | -2.280 | 1.555 | 0.684 | -0.003 | 0.013 | -0.005 |
| H11 | 3.076 | -2.263 | 1.149 | -0.619 | -3.565 | -3.757 |
| H12 | 1.963 | -3.339 | -1.388 | 0.016 | -0.072 | 0.018 |
| H13 | 2.809 | -1.799 | -1.296 | -0.012 | 0.009 | -0.013 |
| H14 | -2.094 | -1.063 | 0.136 | -0.001 | 0.001 | 0.007 |
| H15 | -1.313 | -0.753 | 1.672 | -0.008 | 0.000 | 0.006 |
| H16 | 0.656 | 1.364 | -0.730 | 0.008 | 0.000 | -0.005 |
| H17 | -0.450 | 3.886 | -0.692 | 0.001 | 0.003 | -0.002 |
| H18 | -2.852 | 3.541 | 0.563 | 0.008 | -0.003 | -0.001 |